# Torsional profiles (calculated, gas phase, the rest relaxed at each angle, atoms numbered as in the SMILES, hydrogens last, from a machine-learned potential, ±0.1 kcal/mol)

## C=NCS

{"c1_n2_c3_s4_angle_degrees": -150, "relative_energy_kcal_per_mol": 2.8}
{"c1_n2_c3_s4_angle_degrees": -120, "relative_energy_kcal_per_mol": 1.4}
{"c1_n2_c3_s4_angle_degrees": -90, "relative_energy_kcal_per_mol": 1.8}
{"c1_n2_c3_s4_angle_degrees": -60, "relative_energy_kcal_per_mol": 2.6}
{"c1_n2_c3_s4_angle_degrees": -30, "relative_energy_kcal_per_mol": 1.2}
{"c1_n2_c3_s4_angle_degrees": 0, "relative_energy_kcal_per_mol": 0.0}
{"c1_n2_c3_s4_angle_degrees": 30, "relative_energy_kcal_per_mol": 1.2}
{"c1_n2_c3_s4_angle_degrees": 60, "relative_energy_kcal_per_mol": 2.6}
{"c1_n2_c3_s4_angle_degrees": 90, "relative_energy_kcal_per_mol": 1.8}
{"c1_n2_c3_s4_angle_degrees": 120, "relative_energy_kcal_per_mol": 1.4}
{"c1_n2_c3_s4_angle_degrees": 150, "relative_energy_kcal_per_mol": 2.8}
{"c1_n2_c3_s4_angle_degrees": 180, "relative_energy_kcal_per_mol": 4.2}

## O=[N+]([O-])/C(=C/Cl)C1CC1

{"o1_n2_c4_c5_angle_degrees": -150, "relative_energy_kcal_per_mol": 0.2}
{"o1_n2_c4_c5_angle_degrees": -120, "relative_energy_kcal_per_mol": 2.0}
{"o1_n2_c4_c5_angle_degrees": -90, "relative_energy_kcal_per_mol": 3.5}
{"o1_n2_c4_c5_angle_degrees": -60, "relative_energy_kcal_per_mol": 1.9}
{"o1_n2_c4_c5_angle_degrees": -30, "relative_energy_kcal_per_mol": 0.2}
{"o1_n2_c4_c5_angle_degrees": 0, "relative_energy_kcal_per_mol": 0.3}
{"o1_n2_c4_c5_angle_degrees": 30, "relative_energy_kcal_per_mol": 0.2}
{"o1_n2_c4_c5_angle_degrees": 60, "relative_energy_kcal_per_mol": 1.9}
{"o1_n2_c4_c5_angle_degrees": 90, "relative_energy_kcal_per_mol": 3.5}
{"o1_n2_c4_c5_angle_degrees": 120, "relative_energy_kcal_per_mol": 2.0}
{"o1_n2_c4_c5_angle_degrees": 150, "relative_energy_kcal_per_mol": 0.2}
{"o1_n2_c4_c5_angle_degrees": 180, "relative_energy_kcal_per_mol": 0.3}